Calculated geometry (gas phase, Å, at the energy minimum):

27
C12H14O
C 2.75 -1.31 2.41
H -3.34 0.91 -0.53
H 0.60 -1.74 2.63
C 0.40 0.32 0.72
C -0.94 0.30 -3.48
C 1.32 -0.93 2.67
C -0.83 0.61 0.28
C -2.30 0.47 -3.73
C -0.44 0.34 -2.19
H 2.62 -0.01 4.20
H 0.62 0.22 -2.03
C -3.15 0.69 -2.66
H 1.61 1.13 2.28
C -2.66 0.74 -1.36
H 3.37 -0.59 1.89
H 0.77 -0.02 -4.26
H 2.98 -2.35 2.19
C 0.81 0.39 2.16
H -0.03 0.73 2.76
H 1.17 -0.01 0.02
H 2.23 -1.76 4.52
H -4.21 0.83 -2.85
O -0.13 0.09 -4.57
C -1.30 0.56 -1.11
H -2.66 0.44 -4.75
H -1.57 0.92 1.01
C 2.30 -0.96 3.80
SMILES: Oc1cccc(/C=C/CC2CC2)c1

27
C12H14O
C -2.85 2.69 -0.20
H -0.05 0.43 1.19
C 3.27 -1.68 0.10
C 1.77 -1.60 0.17
H 3.83 -1.60 1.02
C -1.66 0.58 -0.23
H -0.48 -2.43 -1.47
C -0.99 2.35 1.28
H 1.54 -1.11 -1.88
H 1.34 -1.50 1.15
C -0.82 1.07 0.78
H 0.46 2.20 2.50
C -0.39 -1.42 -1.08
H -3.36 1.03 -1.46
O -0.19 2.86 2.26
H 1.02 0.17 -0.80
H 2.37 -3.31 -1.12
H 2.44 -3.67 0.66
H 3.75 -1.25 -0.76
C -1.52 -0.78 -0.78
H -2.46 -1.28 -1.00
H -3.64 3.32 -0.57
C 1.01 -0.91 -0.95
C -2.00 3.18 0.79
C -2.69 1.40 -0.70
C 2.44 -2.92 -0.11
H -2.11 4.17 1.20
SMILES: Oc1cccc(/C=C\CC2CC2)c1

33
C16H16O
H 1.90 -4.00 -0.59
H 2.46 -0.21 2.18
C 0.13 2.63 -0.18
C -1.88 3.75 0.54
C 1.00 -3.62 -1.06
H -2.11 3.97 2.66
C 1.52 0.28 1.96
H 0.76 2.25 -0.97
H 2.22 -1.93 0.56
H -1.37 3.39 -1.52
H 0.95 0.34 2.90
C -0.83 -3.93 -2.61
C 0.75 -0.51 0.96
H -1.03 -0.91 -1.08
C 1.23 -1.58 0.32
H -1.36 -4.51 -3.35
C -0.29 2.96 2.16
H -2.67 -1.37 -2.57
H -0.26 -0.16 0.75
C -1.31 -2.67 -2.26
H 0.01 2.84 3.19
C 0.53 2.47 1.15
H -2.81 4.25 0.30
C -0.65 -1.89 -1.32
C 0.51 -2.37 -0.70
H 0.71 -5.37 -2.27
H 2.44 1.68 0.60
C -1.49 3.60 1.86
O -2.44 -2.24 -2.89
C -1.07 3.27 -0.48
C 1.80 1.72 1.48
C 0.33 -4.40 -2.00
H 2.34 2.25 2.26
SMILES: Oc1cccc(/C=C/CCc2ccccc2)c1